Isomers (computed, isolated molecules, 298.15 K)

C9H15F3N2O2S2 (±0.012 eV)

isomer	enthalpy above the lowest of these (eV)
NN[C@]1(S(=O)(=O)[C@H]2CC[C@@H](C(F)F)S2)CC[C@@H]1F	0.000
NN[C@]1(S(=O)(=O)[C@H]2CC[C@@H](C(F)F)S2)CC[C@H]1F	0.035
NN[C@]1(S(=O)(=O)[C@H]2CC[C@H](C(F)F)S2)CC[C@H]1F	0.177
NN[C@]1(S(=O)(=O)[C@@H]2CC[C@H](C(F)F)S2)CC[C@H]1F	0.183

C2H7BN2O4 (±0.018 eV)

isomer	enthalpy above the lowest of these (eV)
O=C(NCO)NB(O)O	0.000
NCN(B(O)O)C(=O)O	0.092
N[C@H](NB(O)O)C(=O)O	0.519
CONC(=O)NB(O)O	1.910
NN[C@H](B(O)O)C(=O)O	2.284

C14H19NO3 (±0.03 eV)

isomer	enthalpy above the lowest of these (eV)
CC(=O)O[C@H](NC(=O)c1ccccc1)C(C)(C)C	0.000
CC(=O)OCC(=O)Nc1cccc(C(C)(C)C)c1	0.205
COC(=O)CC(=O)Nc1cccc(C(C)(C)C)c1	0.230
COC(=O)CNC(=O)c1cccc(C(C)(C)C)c1	0.289
COc1ccc(CN(C)C(=O)CCC(C)=O)cc1	1.263